# Computed conformers of OC[C@@H](F)N(O)c1ccccc1 (gas phase, atoms numbered as in the SMILES, hydrogens last, machine-learned potential, ±0.4 kJ/mol)

{"conformer": "1", "shape": "H13-O1-C2-C3 -61°; O1-C2-C3-F4 61°; C2-C3-N5-O6 -60°; C3-N5-O6-H17 127°; C3-N5-C7-C8 112°", "relative_energy_kj_per_mol": 0.00}
{"conformer": "2", "shape": "H13-O1-C2-C3 -58°; O1-C2-C3-F4 60°; C2-C3-N5-O6 173°; C3-N5-O6-H17 -129°; C3-N5-C7-C8 96°", "relative_energy_kj_per_mol": 2.11}
{"conformer": "3", "shape": "H13-O1-C2-C3 58°; O1-C2-C3-F4 -66°; C2-C3-N5-O6 27°; C3-N5-O6-H17 -84°; C3-N5-C7-C8 -148°; hydrogen bond O6-H···O1 2.20 Å", "relative_energy_kj_per_mol": 6.67}
{"conformer": "4", "shape": "H13-O1-C2-C3 -43°; O1-C2-C3-F4 -48°; C2-C3-N5-O6 -58°; C3-N5-O6-H17 134°; C3-N5-C7-C8 102°; hydrogen bond O1-H···O6 2.02 Å", "relative_energy_kj_per_mol": 7.01}
{"conformer": "5", "shape": "H13-O1-C2-C3 -56°; O1-C2-C3-F4 56°; C2-C3-N5-O6 171°; C3-N5-O6-H17 108°; C3-N5-C7-C8 80°", "relative_energy_kj_per_mol": 7.37}